Computed electron affinities of radicals (isolated molecules, 298.15 K, machine-learned potential, ±2 kJ/mol):

radical: anion, electron affinity (kJ/mol)
[CH2]C(=O)NCC(=S)OC: [CH2-]C(=O)NCC(=S)OC, 172.4
[CH2]C(=O)CCC(=S)OC: [CH2-]C(=O)CCC(=S)OC, 196.3
COC(=S)C[CH]C(C)=O: COC(=S)C[CH-]C(C)=O, 207.4
COC(=S)C[CH]C(=O)O: COC(=S)C[CH-]C(=O)O, 208.1
COC(=S)CC[O]: COC(=S)CC[O-], 222.3
COC(=S)C[O]: COC(=S)C[O-], 233.6
COC(=S)C[N]C(C)=O: COC(=S)C[N-]C(C)=O, 287.7
COC(=S)CCC([O])=O: COC(=S)CCC(=O)[O-], 350.7